Geometry and vibrations (computed, isolated molecules, Å, at the energy minimum):

**O=C[C@@H]1C=CCC[C@H]1C1CC1, C10H14O**

25
C10H14O
C -1.728 -1.972 0.713
H -2.180 -2.130 -0.256
C 1.886 -0.817 -0.592
H 2.656 -1.086 -1.317
H -2.214 -0.809 2.548
H 0.676 -0.009 -2.176
C 0.006 1.410 0.041
H 0.185 3.463 -0.779
C 0.544 -0.636 -1.293
O -0.806 2.281 -2.062
H -1.414 0.150 -0.933
H 1.838 -1.651 0.114
C -0.484 0.024 -0.373
H 0.164 -1.600 -1.632
C -0.779 -0.819 0.843
H -0.572 1.753 0.910
H 0.049 -0.955 1.527
H -1.528 -2.872 1.274
H 3.331 0.494 0.469
H 1.833 2.297 0.950
C 1.465 1.424 0.424
C 2.301 0.422 0.142
H -2.864 -0.087 1.007
C -2.139 -0.739 1.474
C -0.226 2.465 -1.021

Vibrational wavenumbers, cm⁻¹: 66, 75, 112, 147, 165, 206, 275, 312, 346, 424, 464, 513, 559, 665, 713, 742, 782, 803, 834, 867, 879, 922, 944, 952, 981, 993, 1005, 1042, 1049, 1069, 1076, 1087, 1130, 1144, 1163, 1171, 1204, 1226, 1236, 1267, 1270, 1306, 1340, 1350, 1374, 1386, 1420, 1430, 1443, 1473, 1484, 1499, 1518, 1698, 1776, 2914, 2989, 3021, 3043, 3052, 3070, 3094, 3139, 3144, 3151, 3154, 3173, 3226, 3239
Zero-point energy: 136.9 kcal/mol
Entropy at 298.15 K (vibrations below 60 cm^-1 counted as 60): 419.2 J/(mol K)
Rotational constants (GHz): 1.417, 0.967, 0.754

**O=C[C@@H]1C=CCC[C@@H]1[C@@H]1CO1, C9H12O2**

23
C9H12O2
H 2.341 0.885 0.256
O -2.007 0.038 1.580
H 1.087 -1.546 -2.358
H -0.468 0.276 -2.605
C -0.202 1.148 -0.593
C 0.276 0.677 0.788
H 0.369 2.063 -0.808
H 2.754 -1.348 -0.528
H -1.869 2.374 0.200
H -0.216 -0.737 2.378
C -1.668 -1.111 0.792
H -1.834 -0.996 -0.271
C 0.941 -0.855 -1.536
C 0.077 0.150 -1.679
O -2.463 1.324 -1.408
H 0.312 1.545 1.453
H 1.318 -1.985 0.228
C -0.630 -0.325 1.461
H 2.076 -0.165 1.638
H -1.967 -2.057 1.223
C 1.721 -1.102 -0.278
C -1.635 1.640 -0.589
C 1.689 0.106 0.654

Vibrational wavenumbers, cm⁻¹: 92, 106, 131, 158, 216, 233, 299, 337, 357, 391, 449, 555, 622, 642, 728, 753, 797, 819, 864, 877, 931, 944, 970, 994, 1004, 1048, 1062, 1069, 1099, 1110, 1140, 1169, 1185, 1187, 1223, 1249, 1284, 1288, 1321, 1331, 1372, 1383, 1398, 1415, 1440, 1450, 1484, 1499, 1544, 1704, 1773, 2953, 2968, 3018, 3025, 3041, 3067, 3086, 3106, 3121, 3162, 3192, 3219
Zero-point energy: 122.2 kcal/mol
Entropy at 298.15 K (vibrations below 60 cm^-1 counted as 60): 404.1 J/(mol K)
Rotational constants (GHz): 1.559, 1.125, 0.861